Computed geometry and vibrations (gas phase, Å, at the energy minimum)

NS(=O)(=O)[C@@H](O)C[C@@H]1C[C@@H]2CCS[C@@H]2C[C@@H]1F, C10H18FNO3S2

Frequencies (harmonic, cm-1): 18, 38, 56, 64, 92, 118, 119, 161, 200, 210, 222, 244, 254, 301, 325, 352, 376, 387, 411, 445, 457, 459, 473, 514, 528, 547, 564, 577, 617, 642, 707, 763, 783, 821, 844, 865, 878, 938, 949, 972, 984, 992, 1018, 1034, 1058, 1073, 1078, 1097, 1114, 1132, 1142, 1148, 1156, 1171, 1185, 1206, 1228, 1237, 1267, 1271, 1293, 1306, 1319, 1329, 1334, 1353, 1357, 1369, 1372, 1386, 1391, 1396, 1405, 1415, 1439, 1485, 1488, 1490, 1499, 1508, 1589, 3021, 3024, 3030, 3039, 3042, 3055, 3060, 3061, 3061, 3065, 3085, 3092, 3112, 3120, 3126, 3552, 3672, 3789
Zero-point energy: 182.1 kcal/mol
Entropy at 298.15 K (vibrations below 60 cm^-1 counted as 60): 557.7 J/(mol K)
Rotational constants (GHz): 0.931, 0.161, 0.151

35
C10H18FNO3S2
C 1.7599 -1.1619 0.0642
H -0.6297 -3.2500 1.4899
C 2.5575 -2.0394 -0.8936
H -2.2788 1.1145 0.5547
H 3.7697 -3.8310 -0.5725
H 1.8705 -2.6343 -1.4997
H 0.2328 -0.9162 -1.4562
H -3.4075 4.3504 0.5890
C -0.4459 -0.0013 0.3628
C 0.6626 -0.3454 -0.6278
H -0.0260 2.4113 -1.0350
H 1.1754 -1.5817 2.1165
H -0.0438 3.7467 0.8653
N -3.2804 3.5275 0.0209
H 4.2486 -2.4321 0.4025
O -2.3363 3.2049 -2.2534
C 1.1699 -2.0873 1.1505
C -1.1744 -1.2803 0.7739
H -4.1048 3.2431 -0.4856
O -1.3370 4.8915 -0.6974
H 2.4534 -0.4757 0.5581
C -0.8182 2.4057 -0.2779
H -0.2633 -2.9422 -0.1959
H -1.6728 -1.1282 1.7328
H 1.1005 0.5533 -1.0634
F -2.1953 -1.5489 -0.1464
S 2.2831 -3.5299 1.2828
H 0.0162 0.3999 1.2692
C 3.4022 -2.9615 -0.0330
O -0.3529 2.8403 0.9696
C -0.2538 -2.4960 0.7999
H -1.8451 0.7333 -1.1107
S -1.9629 3.6248 -0.9411
C -1.4443 1.0368 -0.1440
H 3.1707 -1.4409 -1.5691

NS(=O)(=O)[C@@H](O)C[C@@H]1C[C@H]2CCS[C@@H]2C[C@@H]1F, C10H18FNO3S2

Frequencies (harmonic, cm-1): 19, 40, 61, 84, 94, 128, 158, 183, 193, 204, 235, 253, 294, 308, 333, 354, 370, 388, 407, 429, 450, 458, 481, 504, 523, 534, 565, 593, 622, 666, 696, 742, 787, 823, 853, 886, 904, 912, 939, 978, 985, 993, 1029, 1048, 1063, 1073, 1087, 1098, 1107, 1110, 1132, 1153, 1168, 1181, 1196, 1212, 1217, 1242, 1248, 1272, 1288, 1296, 1301, 1322, 1334, 1351, 1356, 1365, 1388, 1395, 1400, 1402, 1411, 1423, 1439, 1484, 1490, 1498, 1503, 1507, 1596, 3002, 3016, 3030, 3041, 3043, 3046, 3052, 3071, 3072, 3092, 3096, 3098, 3104, 3105, 3130, 3536, 3652, 3788
Zero-point energy: 182.4 kcal/mol
Entropy at 298.15 K (vibrations below 60 cm^-1 counted as 60): 549.1 J/(mol K)
Rotational constants (GHz): 0.702, 0.212, 0.186

35
C10H18FNO3S2
H 0.4415 4.4807 -2.7159
H -1.0988 2.0079 -2.9036
C -0.9012 0.9778 -0.6054
H 2.1777 -2.6846 1.2519
O 1.4527 2.0034 -2.3528
H -0.4374 0.3399 -1.3613
C 1.6756 -2.6544 0.2822
H -1.9751 0.7911 -0.6345
O -1.3957 2.6749 -2.2749
H 0.8588 -4.1436 -1.0734
O 1.6586 2.9009 -0.0336
H 2.4227 -2.4215 -0.4767
H -0.0490 -2.1860 2.3004
C -1.3866 0.0189 1.6856
C -0.4696 -2.2112 1.2899
C 0.5552 -1.6303 0.3275
C 1.0029 -3.9991 -0.0047
H -1.0202 0.0112 2.7151
H 1.3858 -0.2375 1.7336
C -1.7505 -1.3957 1.2706
F -2.5380 0.8090 1.6861
H -1.1440 3.1159 -0.3201
C 0.9182 -0.2135 0.7448
H 0.0867 -1.6078 -0.6637
S 0.9970 2.8544 -1.2978
H 0.7893 5.0654 -1.1704
H -2.1790 -1.3993 0.2663
N 0.9977 4.3772 -1.8789
H -2.4997 -1.7918 1.9559
C -0.7418 2.4204 -1.0566
H 1.5675 -4.8400 0.3888
H 1.6462 0.2246 0.0620
C -0.3364 0.6753 0.7956
S -0.6481 -3.9506 0.7966
H -0.0632 1.6179 1.2715

NS(=O)(=O)[C@@H](O)C[C@H]1C[C@@H]2CCS[C@@H]2C[C@@H]1F, C10H18FNO3S2

Frequencies (harmonic, cm-1): 22, 36, 52, 83, 109, 112, 149, 181, 195, 212, 224, 248, 271, 286, 307, 344, 375, 410, 415, 436, 456, 463, 474, 494, 504, 530, 548, 592, 593, 656, 702, 713, 797, 803, 829, 863, 881, 924, 957, 974, 994, 1008, 1022, 1052, 1069, 1073, 1083, 1099, 1100, 1114, 1132, 1147, 1167, 1176, 1187, 1202, 1225, 1230, 1269, 1282, 1295, 1303, 1318, 1322, 1335, 1347, 1362, 1366, 1382, 1388, 1393, 1398, 1405, 1421, 1440, 1486, 1490, 1492, 1501, 1509, 1587, 3010, 3022, 3026, 3030, 3037, 3052, 3057, 3062, 3067, 3068, 3083, 3101, 3109, 3118, 3129, 3557, 3678, 3785
Zero-point energy: 182.1 kcal/mol
Entropy at 298.15 K (vibrations below 60 cm^-1 counted as 60): 551.8 J/(mol K)
Rotational constants (GHz): 0.746, 0.210, 0.188

35
C10H18FNO3S2
H -3.5918 2.8732 -0.6526
H 1.5154 -1.0452 -2.2178
S -3.7331 1.4937 1.3183
H 1.8970 -1.8771 0.6925
C -2.0108 0.4930 -0.4600
H -1.0359 -2.1546 1.2708
N 3.7268 0.0715 0.3915
H 0.6199 0.2761 0.5381
C -1.6501 1.9694 -0.3211
H -2.7074 3.5904 0.7015
H -3.2891 -0.7834 0.7354
C -2.6533 0.0930 0.8712
C 2.1082 -1.2826 -1.3278
H -1.2642 -1.3934 -1.1715
S 3.0558 0.2342 -1.0858
O 3.0024 -2.3338 -1.5628
O 4.1070 0.1765 -2.0580
H 3.6149 -2.0489 -2.2499
C 0.1575 -0.6730 0.2596
F 0.3319 -1.3897 2.5187
H 3.4090 0.7643 1.0511
C -1.6178 -0.1867 1.9583
H 4.7258 -0.0576 0.3635
H -0.3540 0.0027 -1.7260
H -0.8405 2.1019 0.3977
O 2.1388 1.3311 -1.0426
H -2.1087 -0.5603 2.8567
H 0.7662 -2.6174 -0.4293
H -1.3144 2.3878 -1.2702
H -1.1063 0.7371 2.2325
H -2.7841 0.4221 -1.2305
C -0.8571 -0.4260 -0.8582
C 1.2377 -1.6711 -0.1491
C -2.9138 2.6636 0.1728
C -0.5820 -1.1808 1.4830

NS(=O)(=O)[C@@H](O)c1ncnnc1O, C4H6N4O4S

Frequencies (harmonic, cm-1): 39, 69, 81, 157, 186, 200, 243, 294, 307, 326, 399, 431, 455, 489, 492, 504, 550, 553, 593, 602, 631, 659, 766, 834, 840, 895, 929, 950, 1080, 1085, 1125, 1157, 1188, 1208, 1252, 1266, 1299, 1329, 1413, 1430, 1453, 1489, 1591, 1592, 1624, 3109, 3228, 3540, 3660, 3706, 3765
Zero-point energy: 81.6 kcal/mol
Entropy at 298.15 K (vibrations below 60 cm^-1 counted as 60): 448.9 J/(mol K)
Rotational constants (GHz): 1.380, 0.552, 0.484

19
C4H6N4O4S
H -0.1035 -1.1942 -1.9035
H -1.6812 0.4826 -0.3238
H -1.2889 2.8347 -1.8699
O 0.2957 2.3950 0.1743
S 0.3263 1.5716 -0.9874
N 0.4293 -1.2043 2.6845
N 0.7365 -1.6851 0.0035
H -1.0110 0.4746 3.1658
O -1.0531 0.4606 2.2011
N 1.2520 -2.1734 2.2702
O -0.8653 -0.5987 -1.8470
C 1.3618 -2.3779 0.9704
H 2.0183 -3.1780 0.6650
O 1.5394 1.0709 -1.5395
N -0.4445 2.3730 -2.1726
C -0.7160 0.1080 -0.6610
H -0.5431 1.8356 -3.0218
C -0.0454 -0.7103 0.4061
C -0.2072 -0.4847 1.7856

NS(=O)(=O)[C@@](O[C@@H](O)B(O)O)(S[C@@H](Cl)COc1nn[nH]n1)C(=O)O, C6H11BClN5O9S2

Frequencies (harmonic, cm-1): 26, 47, 58, 61, 71, 76, 83, 98, 104, 109, 113, 125, 148, 168, 181, 185, 200, 234, 252, 267, 270, 281, 299, 319, 332, 359, 370, 415, 429, 435, 455, 465, 475, 516, 540, 552, 569, 573, 592, 616, 642, 662, 675, 689, 717, 721, 741, 748, 760, 778, 811, 820, 888, 924, 967, 1002, 1017, 1031, 1043, 1046, 1077, 1088, 1093, 1118, 1120, 1131, 1172, 1189, 1192, 1199, 1213, 1221, 1276, 1278, 1314, 1340, 1372, 1384, 1390, 1409, 1431, 1462, 1486, 1501, 1523, 1597, 1611, 1823, 3072, 3086, 3153, 3175, 3520, 3625, 3659, 3712, 3762, 3796, 3839
Zero-point energy: 148.0 kcal/mol
Entropy at 298.15 K (vibrations below 60 cm^-1 counted as 60): 690.2 J/(mol K)
Rotational constants (GHz): 0.226, 0.202, 0.166

35
C6H11BClN5O9S2
N 3.1719 -0.7007 -1.8638
O -3.7304 0.0575 0.7979
C 2.1921 0.8211 -0.9414
H 0.0725 -2.5298 -0.9123
C -0.1746 -0.0377 1.9454
O -2.5621 -1.0218 -2.3144
H 3.6119 -1.5850 -2.0535
N 3.1214 0.2560 -2.7555
O 2.0601 -1.3647 2.0317
H -3.6605 -2.2076 1.0695
H 1.5536 3.2744 -1.1154
H 0.6517 3.2676 0.4237
O -2.8049 -1.9813 0.6812
H 2.1622 -1.0791 1.1146
H -1.8444 0.7451 2.5762
S -1.2692 -0.9882 -1.7273
Cl -1.0376 3.9003 -1.8094
C -1.4691 -0.1590 -0.0930
H -0.1646 1.7352 -2.1012
C -2.8086 -0.6506 0.5126
O 1.5563 1.5206 -0.0087
O -1.3512 -0.0692 2.7155
O -0.3793 -0.6150 0.6425
C -0.3717 2.3510 -1.2345
N 2.4930 1.2548 -2.1789
H 0.1383 0.9971 1.7994
C 0.8921 2.6991 -0.4703
O 0.7502 -1.3002 3.9492
S -1.7383 1.6434 -0.2526
H -0.1031 -0.9840 4.2570
O -0.1542 -0.3746 -2.3714
N -0.8179 -2.5095 -1.3931
H -1.5338 -3.0071 -0.8800
N 2.6030 -0.4131 -0.6979
B 0.9456 -0.9448 2.6581

NS(=O)(=O)[C@@](O[C@@H](O)B(O)O)(S[C@H](Cl)COc1nn[nH]n1)C(=O)O, C6H11BClN5O9S2

Frequencies (harmonic, cm-1): 17, 24, 39, 50, 57, 63, 81, 86, 90, 100, 108, 117, 135, 146, 157, 173, 193, 206, 241, 244, 266, 286, 316, 328, 347, 354, 360, 376, 400, 456, 467, 490, 496, 514, 526, 533, 536, 555, 580, 588, 614, 644, 666, 682, 699, 717, 727, 728, 733, 768, 836, 838, 882, 915, 948, 993, 1019, 1025, 1031, 1055, 1065, 1081, 1097, 1101, 1121, 1135, 1168, 1184, 1186, 1213, 1226, 1249, 1272, 1275, 1295, 1358, 1368, 1379, 1406, 1407, 1420, 1458, 1502, 1508, 1512, 1595, 1601, 1846, 3071, 3116, 3127, 3134, 3527, 3642, 3662, 3748, 3769, 3793, 3860
Zero-point energy: 147.4 kcal/mol
Entropy at 298.15 K (vibrations below 60 cm^-1 counted as 60): 707.4 J/(mol K)
Rotational constants (GHz): 0.277, 0.125, 0.108

35
C6H11BClN5O9S2
N 4.5775 1.1857 -0.3127
O -4.2478 -0.3138 0.3151
N 3.8736 3.3019 -0.1091
O -1.6734 -1.6576 2.6117
C 0.9612 -0.0053 1.4382
S -3.1453 0.4263 -0.1871
O -2.8487 0.4586 -1.5894
O -1.4129 -1.5175 -0.0138
H -1.4675 -4.3060 -2.9834
N 5.0621 3.1857 -0.6887
C 3.6080 2.0225 0.1106
H -0.5734 -0.5347 -1.6331
H -2.6810 0.1455 3.6154
O -2.5491 0.4107 2.6960
C -0.6525 -1.5498 -1.2525
H 0.6612 -2.9405 -1.0846
C 2.3070 0.2254 0.7968
H -3.3982 2.0583 1.2829
H 2.3124 -0.2280 -0.1934
C -1.9586 -0.6291 2.0795
Cl 1.0027 0.4487 3.1673
C -1.6434 -0.3088 0.6120
B -1.4731 -2.5153 -2.2240
N 5.5076 1.9607 -0.8262
S -0.2989 0.9179 0.5220
O -2.6251 -2.1520 -2.8199
O 2.4820 1.6410 0.6991
H -2.6110 2.5834 -0.1213
H 0.7149 -1.0629 1.3837
H 3.0976 -0.2093 1.4067
N -3.3043 1.9679 0.2800
H 5.5882 3.9823 -1.0041
H -2.9069 -1.2618 -2.5745
O 0.6454 -1.9837 -0.9809
O -0.9303 -3.7465 -2.4183